# Effects of one substituent, calculated (isolated molecules, 298.15 K, ±2 kJ/mol)

## Addition of water to the C≡N bond with O

| substituent | molecule | product | reaction enthalpy (kJ/mol) |
| --- | --- | --- | --- |
| hydroxy | N#CC(N)(O)CC(F)(F)F | NC(=O)C(N)(O)CC(F)(F)F | -113 |
| dihydroxyboryl | N#CC(N)(CC(F)(F)F)B(O)O | NC(=O)C(N)(CC(F)(F)F)B(O)O | -109 |
| difluoromethyl | N#CC(N)(CC(F)(F)F)C(F)F | NC(=O)C(N)(CC(F)(F)F)C(F)F | -107 |
| propynyl | CC#CC(N)(C#N)CC(F)(F)F | CC#CC(N)(CC(F)(F)F)C(N)=O | -103 |
| bromo | N#CC(N)(Br)CC(F)(F)F | NC(=O)C(N)(Br)CC(F)(F)F | -103 |
| H | N#CC(N)CC(F)(F)F | NC(=O)C(N)CC(F)(F)F | -99 |
| trimethylsilyl | C[Si](C)(C)C(N)(C#N)CC(F)(F)F | C[Si](C)(C)C(N)(CC(F)(F)F)C(N)=O | -93 |

## Bond dissociation enthalpy

| substituent | molecule | product | bond dissociation enthalpy (kJ/mol) |
| --- | --- | --- | --- |
| methoxy | COc1cccc(OCBr)c1 | COc1cccc([O])c1 + [CH2]Br | 272 |
| methylthio | CSc1cccc(OCBr)c1 | CSc1cccc([O])c1 + [CH2]Br | 274 |
| tert-butyl | CC(C)(C)c1cccc(OCBr)c1 | CC(C)(C)c1cccc([O])c1 + [CH2]Br | 276 |
| H | BrCOc1ccccc1 | [CH2]Br + [O]c1ccccc1 | 277 |
| isopropyl | CC(C)c1cccc(OCBr)c1 | CC(C)c1cccc([O])c1 + [CH2]Br | 277 |
| phenyl | BrCOc1cccc(-c2ccccc2)c1 | [CH2]Br + [O]c1cccc(-c2ccccc2)c1 | 280 |
| bromo | BrCOc1cccc(Br)c1 | [CH2]Br + [O]c1cccc(Br)c1 | 280 |
| carbamoyl | NC(=O)c1cccc(OCBr)c1 | NC(=O)c1cccc([O])c1 + [CH2]Br | 280 |
| ethynyl | C#Cc1cccc(OCBr)c1 | C#Cc1cccc([O])c1 + [CH2]Br | 280 |
| carboxy | O=C(O)c1cccc(OCBr)c1 | [O]c1cccc(C(=O)O)c1 + [CH2]Br | 283 |
| formyl | O=Cc1cccc(OCBr)c1 | [O]c1cccc(C=O)c1 + [CH2]Br | 283 |
| methylsulfonyl | CS(=O)(=O)c1cccc(OCBr)c1 | CS(=O)(=O)c1cccc([O])c1 + [CH2]Br | 288 |

## Proton affinity

| substituent | molecule | product | proton affinity (kJ/mol) |
| --- | --- | --- | --- |
| chloro | COC(=O)CNC(=O)NCCl | COC(=O)CNC(=[OH+])NCCl | 909 |
| methylsulfonyl | COC(=O)CNC(=O)NCS(C)(=O)=O | COC(=O)CNC(=[OH+])NCS(C)(=O)=O | 911 |
| fluoro | COC(=O)CNC(=O)NCF | COC(=O)CNC(=[OH+])NCF | 914 |
| carboxy | COC(=O)CNC(=O)NCC(=O)O | COC(=O)CNC(=[OH+])NCC(=O)O | 917 |
| methylthio | COC(=O)CNC(=O)NCSC | COC(=O)CNC(=[OH+])NCSC | 934 |
| phenyl | COC(=O)CNC(=O)NCc1ccccc1 | COC(=O)CNC(=[OH+])NCc1ccccc1 | 934 |
| acetyl | COC(=O)CNC(=O)NCC(C)=O | COC(=O)CNC(=[OH+])NCC(C)=O | 941 |
| ethyl | CCCNC(=O)NCC(=O)OC | CCCNC(=[OH+])NCC(=O)OC | 944 |
| tert-butyl | COC(=O)CNC(=O)NCC(C)(C)C | COC(=O)CNC(=[OH+])NCC(C)(C)C | 944 |
| methoxycarbonyl | COC(=O)CNC(=O)NCC(=O)OC | COC(=O)CNC(=[OH+])NCC(=O)OC | 947 |
| amino | COC(=O)CNC(=O)NCN | COC(=O)CNC(=[OH+])NCN | 951 |
| hydroxymethyl | COC(=O)CNC(=O)NCCO | COC(=O)CNC(=[OH+])NCCO | 953 |